# Bond lengths and angles, calculated (isolated molecules, atoms numbered as in the SMILES, hydrogens last)

## CC(=O)O[C@@H](C[C@H]1CO1)C(F)F

bond: length (Å)
- C1-C2: 1.497
- C2=O3: 1.202
- C2-O4: 1.354
- O4-C5: 1.434
- C5-C6: 1.515
- C6-C7: 1.500
- C7-C8: 1.460
- C8-O9: 1.431
- C5-C10: 1.517
- C10-F11: 1.357
- C10-F12: 1.358
- O9-C7: 1.431
- C1-H13: 1.087
- C1-H14: 1.088
- C1-H15: 1.083
- C5-H16: 1.090
- C6-H17: 1.089
- C6-H18: 1.090
- C7-H19: 1.084
- C8-H20: 1.083
- C8-H21: 1.082
- C10-H22: 1.087

angle: value (degrees)
- C1-C2-O3: 126.0
- C1-C2-O4: 110.7
- O3-C2-O4: 123.2
- C2-O4-C5: 116.0
- O4-C5-C6: 107.2
- O4-C5-C10: 109.0
- C6-C5-C10: 112.5
- C5-C6-C7: 110.9
- C6-C7-C8: 121.4
- C6-C7-O9: 115.2
- C8-C7-O9: 59.3
- C7-C8-O9: 59.3
- C8-O9-C7: 61.3
- C5-C10-F11: 108.6

## N#C[C@@H]1CC[C@@H]2[C@H]1[C@H]2[C@@H](O)c1ncon1

bond: length (Å)
- N1#C2: 1.157
- C2-C3: 1.467
- C3-C4: 1.546
- C4-C5: 1.535
- C5-C6: 1.514
- C6-C7: 1.509
- C7-C8: 1.503
- C8-C9: 1.507
- C9-O10: 1.414
- C9-C11: 1.497
- C11:N12: 1.380
- N12:C13: 1.291
- C13:O14: 1.329
- O14:N15: 1.406
- C7-C3: 1.520
- N15:C11: 1.300
- C8-C6: 1.500
- C3-H16: 1.090
- C4-H17: 1.087
- C4-H18: 1.088
- C5-H19: 1.091
- C5-H20: 1.089
- C6-H21: 1.080
- C7-H22: 1.081
- C8-H23: 1.084
- C9-H24: 1.090
- O10-H25: 0.962
- C13-H26: 1.076

angle: value (degrees)
- N1-C2-C3: 178.7
- C2-C3-C4: 110.6
- C2-C3-C7: 109.4
- C4-C3-C7: 104.4
- C3-C4-C5: 104.9
- C4-C5-C6: 104.7
- C5-C6-C7: 108.0
- C5-C6-C8: 117.1
- C7-C6-C8: 59.9
- C6-C7-C8: 59.7
- C6-C7-C3: 107.8
- C8-C7-C3: 116.7
- C7-C8-C9: 117.0
- C7-C8-C6: 60.4

## N#C[C@@H]1CC[C@H]2[C@@H]([C@@H](O)c3ncon3)[C@H]21

bond: length (Å)
- N1#C2: 1.157
- C2-C3: 1.467
- C3-C4: 1.545
- C4-C5: 1.540
- C5-C6: 1.516
- C6-C7: 1.508
- C7-C8: 1.515
- C8-O9: 1.419
- C8-C10: 1.496
- C10:N11: 1.380
- N11:C12: 1.291
- C12:O13: 1.330
- O13:N14: 1.404
- C7-C15: 1.508
- C15-C3: 1.520
- C15-C6: 1.507
- N14:C10: 1.300
- C3-H16: 1.089
- C4-H17: 1.087
- C4-H18: 1.086
- C5-H19: 1.090
- C5-H20: 1.091
- C6-H21: 1.079
- C7-H22: 1.083
- C8-H23: 1.086
- O9-H24: 0.962
- C12-H25: 1.076
- C15-H26: 1.080

angle: value (degrees)
- N1-C2-C3: 178.7
- C2-C3-C4: 110.8
- C2-C3-C15: 108.5
- C4-C3-C15: 105.4
- C3-C4-C5: 105.7
- C4-C5-C6: 106.4
- C5-C6-C7: 118.1
- C5-C6-C15: 107.9
- C7-C6-C15: 60.0
- C6-C7-C8: 123.6
- C6-C7-C15: 59.9
- C8-C7-C15: 125.0
- C7-C8-O9: 113.3
- C7-C8-C10: 109.3

## N#C[C@@H]1CC[C@H]2[C@@H]([C@H](O)c3ncon3)[C@H]21

bond: length (Å)
- N1#C2: 1.157
- C2-C3: 1.466
- C3-C4: 1.552
- C4-C5: 1.543
- C5-C6: 1.515
- C6-C7: 1.502
- C7-C8: 1.510
- C8-O9: 1.413
- C8-C10: 1.497
- C10:N11: 1.379
- N11:C12: 1.291
- C12:O13: 1.329
- O13:N14: 1.405
- C7-C15: 1.507
- C15-C3: 1.524
- C15-C6: 1.509
- N14:C10: 1.301
- C3-H16: 1.091
- C4-H17: 1.087
- C4-H18: 1.087
- C5-H19: 1.089
- C5-H20: 1.090
- C6-H21: 1.080
- C7-H22: 1.084
- C8-H23: 1.085
- O9-H24: 0.962
- C12-H25: 1.076
- C15-H26: 1.080

angle: value (degrees)
- N1-C2-C3: 178.8
- C2-C3-C4: 110.9
- C2-C3-C15: 108.9
- C4-C3-C15: 106.2
- C3-C4-C5: 106.7
- C4-C5-C6: 107.0
- C5-C6-C7: 118.8
- C5-C6-C15: 108.6
- C7-C6-C15: 60.0
- C6-C7-C8: 124.2
- C6-C7-C15: 60.2
- C8-C7-C15: 125.3
- C7-C8-O9: 111.5
- C7-C8-C10: 109.3